# Enthalpies of homolysis (calculated, gas phase, 298.15 K, from a machine-learned potential, ±0.03 eV)

## CC(C)(C)c1cc2cccc(S)c2[nH]1

bond,radicals formed,enthalpy of homolysis (eV)
C-C,[CH3] (methyl radical) + C[C](C)c1cc2cccc(S)c2[nH]1,3.197
S-H,CC(C)(C)c1cc2cccc([S])c2[nH]1 + [H] (hydrogen atom),3.290
C-S,CC(C)(C)c1cc2ccc[c]c2[nH]1 + [SH] (sulfanyl radical),3.921
N-H,CC(C)(C)C1=Cc2cccc(S)c2[N]1 + [H] (hydrogen atom),3.986
C-H,[CH2]C(C)(C)c1cc2cccc(S)c2[nH]1 + [H] (hydrogen atom),4.440
C-C,C[C](C)C (tert-butyl radical) + Sc1cccc2c[c][nH]c12,4.689
C-H,CC(C)(C)c1cc2c[c]cc(S)c2[nH]1 + [H] (hydrogen atom),4.899
C-H,CC(C)(C)c1cc2[c]ccc(S)c2[nH]1 + [H] (hydrogen atom),4.904
C-H,CC(C)(C)c1cc2cc[c]c(S)c2[nH]1 + [H] (hydrogen atom),4.937
C-H,CC(C)(C)c1[c]c2cccc(S)c2[nH]1 + [H] (hydrogen atom),5.172

## CC(C)(C)c1cc2ccccc2[nH]1

bond,radicals formed,enthalpy of homolysis (eV)
C-C,[CH3] (methyl radical) + C[C](C)c1cc2ccccc2[nH]1,3.197
N-H,CC(C)(C)C1=Cc2ccccc2[N]1 + [H] (hydrogen atom),3.934
C-H,[CH2]C(C)(C)c1cc2ccccc2[nH]1 + [H] (hydrogen atom),4.420
C-C,C[C](C)C (tert-butyl radical) + [c]1cc2ccccc2[nH]1,4.667
C-H,CC(C)(C)c1cc2cc[c]cc2[nH]1 + [H] (hydrogen atom),4.896
C-H,CC(C)(C)c1cc2[c]cccc2[nH]1 + [H] (hydrogen atom),4.896
C-H,CC(C)(C)c1cc2c[c]ccc2[nH]1 + [H] (hydrogen atom),4.897
C-H,CC(C)(C)c1cc2ccc[c]c2[nH]1 + [H] (hydrogen atom),4.914
C-H,CC(C)(C)c1[c]c2ccccc2[nH]1 + [H] (hydrogen atom),5.173

## CC(C)(C)c1cccc2cc(Br)[nH]c12

bond,radicals formed,enthalpy of homolysis (eV)
C-C,[CH3] (methyl radical) + C[C](C)c1cccc2cc(Br)[nH]c12,3.274
C-Br,CC(C)(C)c1cccc2c[c][nH]c12 + [Br] (bromine atom),3.767
N-H,CC(C)(C)c1cccc2c1[N]C(Br)=C2 + [H] (hydrogen atom),3.820
C-C,C[C](C)C (tert-butyl radical) + Brc1cc2ccc[c]c2[nH]1,4.286
C-H,[CH2]C(C)(C)c1cccc2cc(Br)[nH]c12 + [H] (hydrogen atom),4.341
C-H,CC(C)(C)c1[c]ccc2cc(Br)[nH]c12 + [H] (hydrogen atom),4.827
C-H,CC(C)(C)c1c[c]cc2cc(Br)[nH]c12 + [H] (hydrogen atom),4.895
C-H,CC(C)(C)c1cc[c]c2cc(Br)[nH]c12 + [H] (hydrogen atom),4.925
C-H,CC(C)(C)c1cccc2[c]c(Br)[nH]c12 + [H] (hydrogen atom),5.248

## CC(C)(C)c1cccc2cc(CO)[nH]c12

bond,radicals formed,enthalpy of homolysis (eV)
C-C,[CH3] (methyl radical) + C[C](C)c1cccc2cc(CO)[nH]c12,3.273
C-O,[CH2]c1cc2cccc(C(C)(C)C)c2[nH]1 + [OH] (hydroxyl radical),3.442
C-H,CC(C)(C)c1cccc2cc([CH]O)[nH]c12 + [H] (hydrogen atom),3.587
N-H,CC(C)(C)c1cccc2c1[N]C(CO)=C2 + [H] (hydrogen atom),3.934
C-C,C[C](C)C (tert-butyl radical) + OCc1cc2ccc[c]c2[nH]1,4.274
C-H,[CH2]C(C)(C)c1cccc2cc(CO)[nH]c12 + [H] (hydrogen atom),4.353
O-H,CC(C)(C)c1cccc2cc(C[O])[nH]c12 + [H] (hydrogen atom),4.560
C-C,CC(C)(C)c1cccc2c[c][nH]c12 + [CH2]O,4.677
C-H,CC(C)(C)c1[c]ccc2cc(CO)[nH]c12 + [H] (hydrogen atom),4.822
C-H,CC(C)(C)c1c[c]cc2cc(CO)[nH]c12 + [H] (hydrogen atom),4.892
C-H,CC(C)(C)c1cc[c]c2cc(CO)[nH]c12 + [H] (hydrogen atom),4.912
C-H,CC(C)(C)c1cccc2[c]c(CO)[nH]c12 + [H] (hydrogen atom),5.194

## CC(C)(C)c1cccc2cc(N)[nH]c12

bond,radicals formed,enthalpy of homolysis (eV)
C-C,[CH3] (methyl radical) + C[C](C)c1cccc2cc(N)[nH]c12,3.282
N-H,CC(C)(C)c1cccc2cc([NH])[nH]c12 + [H] (hydrogen atom),3.435
N-H,CC(C)(C)c1cccc2c1[N]C(N)=C2 + [H] (hydrogen atom),3.522
C-C,C[C](C)C (tert-butyl radical) + Nc1cc2ccc[c]c2[nH]1,4.254
C-H,[CH2]C(C)(C)c1cccc2cc(N)[nH]c12 + [H] (hydrogen atom),4.330
C-N,CC(C)(C)c1cccc2c[c][nH]c12 + [NH2] (amino radical),4.748
C-H,CC(C)(C)c1[c]ccc2cc(N)[nH]c12 + [H] (hydrogen atom),4.825
C-H,CC(C)(C)c1c[c]cc2cc(N)[nH]c12 + [H] (hydrogen atom),4.886
C-H,CC(C)(C)c1cc[c]c2cc(N)[nH]c12 + [H] (hydrogen atom),4.910
C-H,CC(C)(C)c1cccc2[c]c(N)[nH]c12 + [H] (hydrogen atom),5.211

## CC(C)(C)c1cccc2cc(O)[nH]c12

bond,radicals formed,enthalpy of homolysis (eV)
O-H,CC(C)(C)c1cccc2cc([O])[nH]c12 + [H] (hydrogen atom),2.999
C-C,[CH3] (methyl radical) + C[C](C)c1cccc2cc(O)[nH]c12,3.286
N-H,CC(C)(C)c1cccc2c1[N]C(O)=C2 + [H] (hydrogen atom),3.534
C-C,C[C](C)C (tert-butyl radical) + Oc1cc2ccc[c]c2[nH]1,4.263
C-H,[CH2]C(C)(C)c1cccc2cc(O)[nH]c12 + [H] (hydrogen atom),4.340
C-H,CC(C)(C)c1[c]ccc2cc(O)[nH]c12 + [H] (hydrogen atom),4.829
C-H,CC(C)(C)c1c[c]cc2cc(O)[nH]c12 + [H] (hydrogen atom),4.888
C-H,CC(C)(C)c1cc[c]c2cc(O)[nH]c12 + [H] (hydrogen atom),4.913
C-O,CC(C)(C)c1cccc2c[c][nH]c12 + [OH] (hydroxyl radical),5.074
C-H,CC(C)(C)c1cccc2[c]c(O)[nH]c12 + [H] (hydrogen atom),5.233

## CC(C)(C)c1cccc2cc(S(C)(=O)=O)[nH]c12

bond,radicals formed,enthalpy of homolysis (eV)
C-S,CC(C)(C)c1cccc2cc([S](=O)=O)[nH]c12 + [CH3] (methyl radical),3.136
C-C,[CH3] (methyl radical) + C[C](C)c1cccc2cc(S(C)(=O)=O)[nH]c12,3.262
C-S,CC(C)(C)c1cccc2c[c][nH]c12 + C[S](=O)=O,3.882
N-H,CC(C)(C)c1cccc2c1[N]C(S(C)(=O)=O)=C2 + [H] (hydrogen atom),4.008
C-C,C[C](C)C (tert-butyl radical) + CS(=O)(=O)c1cc2ccc[c]c2[nH]1,4.315
C-H,[CH2]C(C)(C)c1cccc2cc(S(C)(=O)=O)[nH]c12 + [H] (hydrogen atom),4.348
C-H,[CH2]S(=O)(=O)c1cc2cccc(C(C)(C)C)c2[nH]1 + [H] (hydrogen atom),4.489
C-H,CC(C)(C)c1[c]ccc2cc(S(C)(=O)=O)[nH]c12 + [H] (hydrogen atom),4.828
C-H,CC(C)(C)c1c[c]cc2cc(S(C)(=O)=O)[nH]c12 + [H] (hydrogen atom),4.901
C-H,CC(C)(C)c1cc[c]c2cc(S(C)(=O)=O)[nH]c12 + [H] (hydrogen atom),4.934
C-H,CC(C)(C)c1cccc2[c]c(S(C)(=O)=O)[nH]c12 + [H] (hydrogen atom),5.248